# Computed enthalpies of isomers (gas phase, 298.15 K, from a machine-learned potential, ±0.2 kcal/mol)

## C12H21N7O3

isomer	ΔH relative to the lowest isomer listed (kcal/mol)
CN(c1nc(OCCNC#N)c(O)[nH]1)[C@H]1CNC[C@@H](NO)C1	4.2
CN(c1nc(OCCNC#N)c(O)[nH]1)[C@H]1CNC[C@H](NO)C1	0.0

## C8H12FNO

isomer	ΔH relative to the lowest isomer listed (kcal/mol)
CC(=O)N[C@H]1C=CCC[C@H]1F	0.0
CC(=O)N[C@H]1C=CCC[C@@H]1F	0.7

## C10H20

isomer	ΔH relative to the lowest isomer listed (kcal/mol)
CCC/C=C/CC(C)(C)C	0.0
CCC/C=C\CC(C)(C)C	1.0